Computed tautomeric equilibria (gas phase, 298.15 K, machine-learned potential, ±0.5 kcal/mol)

| tautomer A | tautomer B | ΔH (A to B) (kcal/mol) | ΔG (A to B) (kcal/mol) |
| --- | --- | --- | --- |
| CN(C)CN=CCC(=O)O | CN(C)CNC=CC(=O)O | -2.8 | -2.7 |
| CN(C)CN=CCC(=O)O | CN(C)CN=CC=C(O)O | 6.9 | 7.5 |